## Isomers (calculated, gas phase, 298.15 K)

### C7H10O3 (±0.2 kcal/mol)

| isomer | enthalpy above the lowest of these (kcal/mol) |
| --- | --- |
| C=C(C)[C@H]1COC(=O)[C@@H]1O | 0.0 |
| C=C(C)[C@H]1COC(=O)[C@H]1O | 0.8 |

### C12H22FNO2Si (±0.3 kcal/mol)

| isomer | enthalpy above the lowest of these (kcal/mol) |
| --- | --- |
| C[Si](C)(C)[C@]1(C(=O)[C@@H]2C[C@H](F)C2)C[C@H](CO)N1 | 0.0 |
| C[Si](C)(C)[C@]1(C(=O)[C@@H]2C[C@H](F)C2)C[C@@H](CO)N1 | 1.3 |
| C[Si](C)(C)[C@]1(C(=O)[C@@H]2C[C@@H](F)C2)C[C@H](CO)N1 | 1.3 |
| C[Si](C)(C)[C@]1(C(=O)[C@@H]2C[C@@H](F)C2)C[C@@H](CO)N1 | 1.5 |

### C6H10O4S (±0.5 kcal/mol)

| isomer | enthalpy above the lowest of these (kcal/mol) |
| --- | --- |
| CC(=O)CC(=O)CS(C)(=O)=O | 0.0 |
| CC(=O)CC(=O)[C@H](O)[S@@](C)=O | 11.5 |
| C#CCC(O)(O)CS(C)(=O)=O | 29.8 |
| COCC(=C=O)CS(C)(=O)=O | 32.8 |
| C#CC[C@](O)(OC)S(C)(=O)=O | 47.1 |

### C11H11FO4S (±0.7 kcal/mol)

| isomer | enthalpy above the lowest of these (kcal/mol) |
| --- | --- |
| C[S@](=O)CC(=O)OC(=O)Cc1ccc(F)cc1 | 0.0 |
| CS(=O)(=O)C(=O)CCC(=O)c1ccc(F)cc1 | 6.0 |
| CS(=O)(=O)CC(=O)C(=O)Cc1ccc(F)cc1 | 7.4 |
| CS(=O)(=O)/C(O)=C/C(=O)Cc1ccc(F)cc1 | 9.9 |
| CS(=O)(=O)/C=C/C(=O)OCc1ccc(F)cc1 | 12.2 |

### C16H22F3NOS (±0.3 kcal/mol)

| isomer | enthalpy above the lowest of these (kcal/mol) |
| --- | --- |
| Cc1cc([C@H](C)[C@H]2CCS[C@H]2OC(F)(F)F)cc(N(C)C)c1 | 0.0 |
| Cc1cc([C@H](C)[C@H]2CCS[C@@H]2OC(F)(F)F)cc(N(C)C)c1 | 0.3 |
| Cc1cc([C@H](C)[C@@H]2CCS[C@@H]2OC(F)(F)F)cc(N(C)C)c1 | 0.3 |
| Cc1cc([C@H](C)[C@@H]2CCS[C@H]2OC(F)(F)F)cc(N(C)C)c1 | 0.8 |

### C14H12ClNO2 (±0.8 kcal/mol)

| isomer | enthalpy above the lowest of these (kcal/mol) |
| --- | --- |
| O=C(O)[C@H](Cc1ccncc1)c1ccc(Cl)cc1 | 0.0 |
| O=C(Cc1ccc(Cl)cc1)OCc1ccncc1 | 10.2 |
| O=C(Cc1ccncc1)[C@H](O)c1ccc(Cl)cc1 | 17.1 |
| O=[N+]([O-])c1ccc(C[C@H](Cl)c2ccccc2)cc1 | 68.5 |
| O=N[C@H](COc1ccccc1)c1ccc(Cl)cc1 | 74.5 |

### C12H18N6OS (±0.3 kcal/mol)

| isomer | enthalpy above the lowest of these (kcal/mol) |
| --- | --- |
| CCO[C@H](c1nncs1)[C@](N)(Cc1cccnc1)NN | 0.0 |
| CCO[C@H](c1nncs1)[C@@](N)(Cc1cccnc1)NN | 0.1 |

### C4H8ClNO (±0.17 kcal/mol)

| isomer | enthalpy above the lowest of these (kcal/mol) |
| --- | --- |
| N[C@H](Cl)C[C@H]1CO1 | 0.0 |
| N[C@H](Cl)C[C@@H]1CO1 | 0.4 |